**Computed enthalpies of isomers of C16H13N (isolated molecules, 298.15 K, from a machine-learned potential, ±3 kJ/mol)**

isomer: enthalpy above the lowest of these (kJ/mol)
- c1ccc(Cc2nccc3ccccc23)cc1: 0.0
- c1ccc(Cc2ccc3cccnc3c2)cc1: 1.7
- c1ccc(-c2ccc(-c3ccccc3)[nH]2)cc1: 10.7
- C=Cc1cc2cccc(-c3ccccc3)c2[nH]1: 31.3
- C=Cc1cccc2cc(-c3ccccc3)[nH]c12: 37.9
- C=Cc1cccc(Cc2ccc(C#N)cc2)c1: 83.7
- C=CCc1ccc(-c2ccc(C#N)cc2)cc1: 84.8
- CC#C/C=C/C=C/C=C/c1ccc(C#N)cc1: 302.0